A distorted molecule, computed positions (bohr) and forces (hartree/bohr, ±0.00018). Atoms in the order of the SMILES, hydrogens last

C=CN[C@@H](C=C)CCO

Energy above the relaxed shape: 0.3471 hartree

C1: at (1.938, 4.831, 1.196); force (-0.2589, -0.3312, -0.0338)
C2: at (1.962, 3.263, -1.016); force (-0.0791, -0.0469, 0.1924)
N3: at (0.971, 0.328, -0.848); force (0.1367, 0.1461, -0.2275)
C4: at (-0.687, -0.641, 0.781); force (-0.0291, 0.0891, -0.0283)
C5: at (-3.044, 0.691, 0.416); force (-0.0231, -0.1798, 0.2243)
C6: at (-3.916, 2.409, -0.749); force (-0.1195, 0.1873, -0.1193)
C7: at (-0.615, -3.207, 0.268); force (-0.0634, -0.0221, 0.0550)
C8: at (1.719, -4.248, 0.657); force (0.1126, -0.1789, 0.0938)
O9: at (3.602, -4.233, -1.128); force (0.0197, 0.1019, -0.0374)
H10: at (3.056, 5.942, 1.095); force (0.2388, 0.2677, -0.0037)
H11: at (0.844, 4.019, 2.891); force (0.0247, 0.0262, -0.0268)
H12: at (2.947, 3.766, -2.490); force (0.0503, 0.0138, -0.0846)
H13: at (0.604, 0.487, -3.125); force (-0.0054, -0.0311, 0.0830)
H14: at (0.426, 0.048, 2.280); force (-0.0105, -0.0095, 0.0594)
H15: at (-4.432, 0.046, 2.199); force (0.0284, 0.0105, -0.0425)
H16: at (-2.852, 3.224, -2.279); force (-0.0005, 0.0103, -0.0067)
H17: at (-5.973, 3.352, -0.334); force (0.0566, -0.0283, -0.0136)
H18: at (-1.342, -3.888, -1.327); force (-0.0243, -0.0045, -0.0859)
H19: at (-2.094, -3.917, 1.396); force (-0.0094, -0.0271, 0.0346)
H20: at (2.699, -4.163, 2.779); force (-0.0301, 0.0168, -0.0469)
H21: at (1.593, -6.590, 0.630); force (-0.0158, 0.0508, 0.0110)
H22: at (3.764, -2.258, -1.448); force (0.0014, -0.0610, 0.0036)